**Calculated electron affinities of radicals (gas phase, 298.15 K, from a machine-learned potential, ±0.7 kcal/mol)**

radical                                         anion                                            electron affinity (kcal/mol)
COC(=O)c1cccnc1N[NH]                            COC(=O)c1cccnc1N[NH-]                            24.5
COC(=O)c1ccnc(C(N)[N]Cc2cc[nH]c2)c1OC           COC(=O)c1ccnc(C(N)[N-]Cc2cc[nH]c2)c1OC           33.9
COC(=O)c1ccnc(C([NH])NCc2cc[nH]c2)c1OC          COC(=O)c1ccnc(C([NH-])NCc2cc[nH]c2)c1OC          35.2
COC(=O)c1cccnc1[N]N                             COC(=O)c1cccnc1[N-]N                             39.6
COC(=O)c1ccnc(C(N)NCC2=C[N]C=C2)c1OC            COC(=O)c1ccnc(C(N)NCc2cc[n-]c2)c1OC              54.5
COC(=O)c1cnc(S(=O)(=O)Nc2nnc(C[O])o2)cc1C(=O)O  COC(=O)c1cnc(S(=O)(=O)Nc2nnc(C[O-])o2)cc1C(=O)O  65.2
COC(=O)C1=C[N]N=C1                              COC(=O)c1cn[n-]c1                                83.5
COC(=O)c1cccc2cc(C([O])=O)ccc12                 COC(=O)c1cccc2cc(C(=O)[O-])ccc12                 86.3
COC(=O)c1cnc(S(=O)(=O)[N]c2nnc(CO)o2)cc1C(=O)O  COC(=O)c1cnc(S(=O)(=O)[N-]c2nnc(CO)o2)cc1C(=O)O  92.0
COC(=O)c1cnc(S(=O)(=O)Nc2nnc(CO)o2)cc1C([O])=O  COC(=O)c1cnc(S(=O)(=O)Nc2nnc(CO)o2)cc1C(=O)[O-]  109.5